## Computed conformers (isolated molecules, atoms numbered as in the SMILES, hydrogens last, from a machine-learned potential, ±0.1 kcal/mol)

### C1C[C@H]2CCN[C@]23CC[C@@H]3C1

{"conformer": "1", "shape": "differs in other angles", "energy_above_the_lowest_kcal_per_mol": 0.00}
{"conformer": "2", "shape": "differs in other angles", "energy_above_the_lowest_kcal_per_mol": 1.04}
{"conformer": "3", "shape": "differs in other angles", "energy_above_the_lowest_kcal_per_mol": 5.64}

### CN(C)c1cccc(OCS(C)(=O)=O)c1

{"conformer": "1", "shape": "C1-N2-C4-C5 -16°; C7-C8-O9-C10 -151°; C8-O9-C10-S11 -101°; O9-C10-S11-C12 -50°", "energy_above_the_lowest_kcal_per_mol": 0.00}
{"conformer": "2", "shape": "C1-N2-C4-C5 166°; C7-C8-O9-C10 -147°; C8-O9-C10-S11 -103°; O9-C10-S11-C12 -52°", "energy_above_the_lowest_kcal_per_mol": 0.04}
{"conformer": "3", "shape": "C1-N2-C4-C5 164°; C7-C8-O9-C10 26°; C8-O9-C10-S11 -101°; O9-C10-S11-C12 -52°", "energy_above_the_lowest_kcal_per_mol": 0.76}
{"conformer": "4", "shape": "C1-N2-C4-C5 -18°; C7-C8-O9-C10 -4°; C8-O9-C10-S11 -177°; O9-C10-S11-C12 56°", "energy_above_the_lowest_kcal_per_mol": 1.29}